Computed isomers (isolated molecules, 298.15 K)

C10H16 (±0.009 eV)

| isomer | relative enthalpy (eV) |
| --- | --- |
| C=CC[C@H]1CC[C@H]1C(=C)C | 0.033 |
| C=CC[C@H]1CC[C@@H]1C(=C)C | 0.000 |

C10H13ClS2 (±0.02 eV)

| isomer | relative enthalpy (eV) |
| --- | --- |
| ClCCSSCCc1ccccc1 | 0.162 |
| Cc1ccc(CSSCCCl)cc1 | 0.000 |

C12H18O (±0.01 eV)

| isomer | relative enthalpy (eV) |
| --- | --- |
| C=C(C)[C@H]1CC[C@@H](C2CCC2)C1=O | 0.004 |
| C=C(C)[C@H]1CC[C@H](C2CCC2)C1=O | 0.000 |

C13H19N5O (±0.013 eV)

| isomer | relative enthalpy (eV) |
| --- | --- |
| c1nnncc1O[C@H]1C[C@H]2CNN[C@H]2[C@H]2CCC[C@H]21 | 0.119 |
| c1nnncc1O[C@H]1C[C@H]2CNN[C@@H]2[C@H]2CCC[C@H]21 | 0.083 |
| c1nnncc1O[C@H]1C[C@H]2CNN[C@@H]2[C@H]2CCC[C@@H]21 | 0.076 |
| c1nnncc1O[C@H]1C[C@H]2CNN[C@H]2[C@@H]2CCC[C@@H]21 | 0.000 |

C7H8F6 (±0.02 eV)

| isomer | relative enthalpy (eV) |
| --- | --- |
| FC(F)(F)[C@H]1CCC[C@@H]1C(F)(F)F | 0.152 |
| FC(F)(F)[C@H]1CC[C@H](C(F)(F)F)C1 | 0.000 |

C6H8F3NO (±0.009 eV)

| isomer | relative enthalpy (eV) |
| --- | --- |
| NC/C=C\C=C\OC(F)(F)F | 0.081 |
| NC/C=C\C=C/OC(F)(F)F | 0.073 |
| NC/C=C/C=C/OC(F)(F)F | 0.020 |
| NC/C=C/C=C\OC(F)(F)F | 0.000 |